Calculated positions (Å), relaxed positions (Å), forces (eV/Å, ±0.009) and work on the way back, half of force times distance (eV), distorted molecules. Atoms in the order of the SMILES, hydrogens last

# [N-]=[N+]=Cc1ncccc1O

atom	x (Å)	y (Å)	z (Å)	x0 (Å)	y0 (Å)	z0 (Å)	Fx (eV/Å)	Fy (eV/Å)	Fz (eV/Å)	work (eV)
N1	-1.431	-2.386	3.003	-1.505	-2.335	2.840	-0.067	1.800	-8.122	0.710
N2	-1.258	-2.110	1.723	-1.150	-2.129	1.785	-6.768	-4.691	20.689	0.320
C3	-0.596	-1.884	0.824	-0.733	-1.855	0.579	6.226	1.432	-16.265	1.587
C4	-0.242	-0.621	0.246	-0.242	-0.520	0.315	1.566	5.096	6.955	0.497
N5	-0.008	0.439	1.438	-0.229	0.369	1.310	-4.358	-12.669	0.749	0.877
C6	0.144	1.561	1.272	0.223	1.601	1.056	4.823	6.753	-9.031	1.301
C7	0.826	2.003	-0.227	0.679	2.004	-0.186	-1.498	5.718	7.585	0.268
C8	0.701	1.162	-1.115	0.667	1.078	-1.229	-0.408	-4.905	-6.877	0.605
C9	0.133	-0.111	-0.920	0.203	-0.196	-0.979	0.120	-1.559	2.098	0.009
O10	0.098	-1.116	-1.739	0.143	-1.183	-1.920	2.753	-1.216	-8.897	0.908
H11	-0.678	-2.588	-0.136	-0.784	-2.645	-0.146	0.256	0.561	2.156	-0.040
H12	0.018	2.341	1.829	0.214	2.288	1.892	-0.422	4.169	4.071	-0.024
H13	1.116	3.022	-0.461	1.034	3.011	-0.342	0.237	-0.109	0.402	0.015
H14	0.969	1.317	-2.165	1.012	1.349	-2.219	0.226	0.192	0.176	0.003
H15	0.684	-0.926	-2.726	0.469	-0.841	-2.756	-2.684	-0.572	4.310	0.200

Sum of the work: 7.236 eV. Energy above the relaxed shape: 7.978 eV

# O=C[C@H]1CC[C@H](Oc2ccccc2)CC1

atom	x (Å)	y (Å)	z (Å)	x0 (Å)	y0 (Å)	z0 (Å)	Fx (eV/Å)	Fy (eV/Å)	Fz (eV/Å)	work (eV)
O1	-2.136	1.395	4.281	-2.136	1.395	4.281	0.009	-0.021	-0.042	0.000
C2	-1.153	0.695	4.254	-1.153	0.695	4.254	0.111	-0.024	0.128	0.000
C3	-0.634	-0.008	3.029	-0.634	-0.008	3.029	-0.260	0.444	0.837	0.000
C4	-1.527	0.188	1.814	-1.527	0.188	1.814	0.411	0.284	1.903	0.000
C5	-0.815	-0.550	0.769	-0.943	-0.520	0.595	-4.997	1.242	-6.797	0.930
C6	0.468	-0.026	0.313	0.468	-0.026	0.313	1.900	0.159	0.949	0.000
O7	1.064	-0.734	-0.769	1.064	-0.734	-0.769	-0.312	-0.050	0.189	0.000
C8	0.695	-0.420	-2.042	0.695	-0.420	-2.042	-0.078	0.021	-0.118	0.000
C9	1.279	-1.200	-3.042	1.279	-1.200	-3.042	0.013	-0.004	0.051	0.000
C10	0.994	-0.952	-4.375	0.994	-0.952	-4.375	-0.007	0.010	-0.009	0.000
C11	0.122	0.074	-4.733	0.122	0.074	-4.733	0.000	0.006	0.011	0.000
C12	-0.457	0.845	-3.736	-0.457	0.845	-3.736	0.014	-0.014	-0.015	0.000
C13	-0.179	0.607	-2.391	-0.179	0.607	-2.391	0.011	0.017	0.015	0.000
C14	1.366	-0.244	1.516	1.366	-0.244	1.516	0.911	0.310	-0.030	0.000
C15	0.797	0.463	2.742	0.797	0.463	2.742	-0.007	-0.009	-0.025	0.000
H16	-0.550	0.544	5.171	-0.550	0.544	5.171	-0.019	0.022	0.027	0.000
H17	-0.585	-1.074	3.283	-0.585	-1.074	3.283	-0.024	0.000	-0.017	0.000
H18	-2.533	-0.175	2.023	-2.533	-0.175	2.023	0.109	-0.136	-0.180	0.000
H19	-1.624	1.259	1.618	-1.624	1.259	1.618	0.114	-0.103	-0.182	0.000
H20	-1.581	-0.374	-0.276	-1.581	-0.374	-0.276	1.806	-0.555	2.451	0.000
H21	-0.887	-1.597	0.776	-0.887	-1.597	0.776	0.440	-1.483	0.736	0.000
H22	0.453	1.045	0.081	0.453	1.045	0.081	-0.226	-0.105	0.044	0.000
H23	1.955	-1.991	-2.749	1.955	-1.991	-2.749	-0.008	0.005	-0.008	0.000
H24	1.455	-1.562	-5.139	1.455	-1.562	-5.139	0.007	-0.010	-0.005	0.000
H25	-0.101	0.267	-5.772	-0.101	0.267	-5.772	0.002	-0.009	0.001	0.000
H26	-1.138	1.642	-3.997	-1.138	1.642	-3.997	-0.002	0.008	0.003	0.000
H27	-0.651	1.223	-1.641	-0.651	1.223	-1.641	-0.010	-0.019	0.012	0.000
H28	2.368	0.120	1.291	2.368	0.120	1.291	0.116	0.000	0.115	0.000
H29	1.440	-1.318	1.701	1.440	-1.318	1.701	-0.008	0.010	-0.035	0.000
H30	0.783	1.542	2.567	0.783	1.542	2.567	0.004	0.016	0.007	0.000
H31	1.438	0.289	3.608	1.438	0.289	3.608	-0.020	-0.011	-0.016	0.000

Sum of the work: 0.930 eV. Energy above the relaxed shape: 1.064 eV

# O=C(F)CCC(=O)CCO

atom	x (Å)	y (Å)	z (Å)	x0 (Å)	y0 (Å)	z0 (Å)	Fx (eV/Å)	Fy (eV/Å)	Fz (eV/Å)	work (eV)
O1	-1.277	1.621	0.195	-1.410	1.673	0.116	-0.600	0.780	-0.056	0.062
C2	-0.765	2.022	-0.797	-0.786	2.051	-0.821	1.845	-1.865	-0.338	-0.042
F3	-1.292	2.891	-1.626	-1.300	2.987	-1.632	-0.756	0.680	-0.044	0.036
C4	0.594	1.528	-1.342	0.584	1.640	-1.259	0.326	5.928	4.208	0.505
C5	1.139	0.471	-0.486	1.107	0.495	-0.419	1.305	-0.114	1.529	0.029
C6	0.360	-0.737	-0.723	0.291	-0.766	-0.623	-4.937	-4.172	0.681	0.265
O7	-0.476	-0.955	-1.629	-0.427	-0.897	-1.591	2.454	1.402	0.895	0.118
C8	0.179	-1.820	0.478	0.364	-1.813	0.456	16.190	-1.733	-11.166	1.614
C9	-0.635	-1.653	1.378	-0.781	-1.599	1.455	-16.417	1.617	9.422	1.605
O10	-0.749	-0.451	2.015	-0.671	-0.375	2.152	4.287	-4.085	6.191	0.436
H11	0.473	1.430	-2.335	0.519	1.367	-2.311	-0.051	-1.085	-3.384	-0.008
H12	1.263	2.556	-1.218	1.222	2.522	-1.191	-1.406	-2.443	-0.367	0.065
H13	2.191	0.338	-0.739	2.139	0.264	-0.691	0.080	-0.361	0.077	0.013
H14	1.129	0.660	0.675	1.111	0.741	0.643	-0.196	-0.061	-2.308	0.036
H15	0.141	-2.881	0.080	0.252	-2.795	-0.005	0.290	1.450	0.111	0.074
H16	1.408	-1.625	1.008	1.314	-1.759	0.988	-2.815	-1.048	-1.072	0.213
H17	-1.794	-1.614	0.900	-1.734	-1.667	0.925	2.189	-1.192	0.240	0.100
H18	-0.795	-2.496	2.130	-0.750	-2.390	2.201	0.730	1.168	-0.742	0.052
H19	-1.042	0.287	1.676	-1.046	0.323	1.604	-2.520	5.135	-3.876	0.237

Sum of the work: 5.411 eV. Energy above the relaxed shape: 5.173 eV

# C=C[C@@H](O)/C=C/c1ccccc1

atom	x (Å)	y (Å)	z (Å)	x0 (Å)	y0 (Å)	z0 (Å)	Fx (eV/Å)	Fy (eV/Å)	Fz (eV/Å)	work (eV)
C1	1.326	-1.309	-4.073	1.284	-1.277	-4.111	-1.803	-0.469	-0.972	0.049
C2	1.348	-0.380	-3.092	1.311	-0.404	-3.108	-2.243	-1.948	-2.524	0.085
C3	0.119	0.262	-2.585	0.094	0.248	-2.518	-1.871	0.227	2.927	0.120
O4	-1.089	-0.076	-3.236	-1.042	-0.151	-3.273	5.783	-2.359	-5.103	0.319
C5	-0.137	-0.158	-1.115	-0.067	-0.137	-1.077	1.143	1.281	2.200	0.095
C6	-0.105	0.767	-0.059	-0.067	0.753	-0.078	-0.054	-4.618	-0.980	0.041
C7	-0.187	0.458	1.389	-0.225	0.467	1.352	-0.684	0.473	-1.200	0.037
C8	-0.197	-0.825	1.855	-0.231	-0.835	1.868	-0.747	0.655	1.464	0.019
C9	-0.451	-0.998	3.226	-0.402	-1.056	3.226	1.321	-3.454	1.502	0.133
C10	-0.560	0.003	4.161	-0.562	0.017	4.101	0.151	2.616	-3.763	0.131
C11	-0.549	1.369	3.581	-0.546	1.314	3.604	-0.502	-2.904	4.920	0.136
C12	-0.405	1.532	2.290	-0.377	1.533	2.241	0.720	-0.190	-3.240	0.089
H13	2.216	-1.798	-4.509	2.197	-1.716	-4.484	-0.528	0.418	0.653	0.030
H14	0.295	-1.637	-4.559	0.351	-1.560	-4.575	2.325	0.952	1.106	0.093
H15	2.206	-0.168	-2.578	2.248	-0.119	-2.645	2.112	0.786	1.060	0.028
H16	0.203	1.354	-2.539	0.222	1.336	-2.575	0.358	0.008	-0.298	0.009
H17	-1.788	0.161	-2.784	-1.817	0.191	-2.822	-5.021	1.999	3.801	0.031
H18	-0.201	-1.249	-0.874	-0.200	-1.198	-0.896	-0.186	1.033	-0.526	0.032
H19	0.112	1.736	-0.267	0.052	1.803	-0.330	0.354	2.909	-0.847	0.114
H20	-0.121	-1.662	1.217	-0.094	-1.678	1.206	0.256	-0.707	-0.487	0.012
H21	-0.318	-2.080	3.646	-0.405	-2.068	3.608	-0.616	1.949	-0.879	0.055
H22	-0.618	-0.183	5.179	-0.691	-0.159	5.159	-0.205	-0.199	1.588	-0.011
H23	-0.669	2.155	4.303	-0.664	2.154	4.273	-0.024	0.524	-0.184	0.002
H24	-0.413	2.491	1.846	-0.368	2.544	1.856	-0.042	1.017	-0.218	0.025

Sum of the work: 1.673 eV. Energy above the relaxed shape: 1.686 eV

# O=[N+]([O-])/C=C/CCc1ccccc1

atom	x (Å)	y (Å)	z (Å)	x0 (Å)	y0 (Å)	z0 (Å)	Fx (eV/Å)	Fy (eV/Å)	Fz (eV/Å)	work (eV)
O1	-3.248	2.273	-1.130	-3.248	2.273	-1.130	0.005	-0.002	0.001	0.000
N2	-2.488	1.531	-1.741	-2.488	1.531	-1.741	-0.008	0.003	0.004	0.000
O3	-2.821	0.775	-2.641	-2.821	0.775	-2.641	0.005	0.000	-0.006	0.000
C4	-1.092	1.580	-1.332	-1.092	1.580	-1.332	0.013	-0.005	0.003	0.000
C5	-0.181	0.827	-1.935	-0.181	0.827	-1.935	-0.040	-0.012	-0.009	0.000
C6	1.253	0.796	-1.531	1.253	0.796	-1.531	-0.012	-0.016	0.054	0.000
C7	1.625	-0.552	-0.885	1.625	-0.552	-0.885	-0.313	-0.190	-0.084	0.000
C8	0.901	-0.767	0.415	0.901	-0.767	0.415	3.817	2.792	1.182	0.000
C9	-0.198	-1.421	0.650	-0.274	-1.515	0.470	-3.934	-5.072	-9.811	1.271
C10	-0.971	-1.661	1.665	-0.971	-1.661	1.665	-1.425	0.291	4.732	0.000
C11	-0.500	-1.054	2.824	-0.500	-1.054	2.824	-0.346	0.016	0.951	0.000
C12	0.672	-0.307	2.782	0.672	-0.307	2.782	0.040	0.053	0.062	0.000
C13	1.365	-0.165	1.585	1.365	-0.165	1.585	0.809	0.568	0.213	0.000
H14	-0.929	2.264	-0.516	-0.929	2.264	-0.516	0.001	0.008	0.000	0.000
H15	-0.512	0.175	-2.735	-0.512	0.175	-2.735	0.002	-0.001	0.010	0.000
H16	1.876	0.949	-2.414	1.876	0.949	-2.414	0.013	-0.013	0.007	0.000
H17	1.465	1.604	-0.830	1.465	1.604	-0.830	0.004	0.003	-0.004	0.000
H18	1.393	-1.361	-1.579	1.393	-1.361	-1.579	-0.034	-0.024	0.007	0.000
H19	2.702	-0.567	-0.717	2.702	-0.567	-0.717	-0.039	-0.013	0.070	0.000
H20	-0.647	-1.989	-0.430	-0.647	-1.989	-0.430	1.184	1.490	2.791	0.000
H21	-1.879	-2.245	1.690	-1.879	-2.245	1.690	0.175	0.019	-0.378	0.000
H22	-1.040	-1.164	3.753	-1.040	-1.164	3.753	0.044	0.055	0.109	0.000
H23	1.048	0.163	3.680	1.048	0.163	3.680	-0.012	-0.017	-0.028	0.000
H24	2.279	0.414	1.558	2.279	0.414	1.558	0.054	0.068	0.124	0.000

Sum of the work: 1.271 eV. Energy above the relaxed shape: 1.401 eV